## Proton affinities (calculated, gas phase, 298.15 K, from a machine-learned potential, ±0.03 eV)

### COCC(C)=C=O

| ion formed | atom | proton affinity (eV) |
| --- | --- | --- |
| C[OH+]CC(C)=C=O | O | 8.463 |
| COCC(C)=C=[OH+] | O | 7.489 |

### COCCC(=C=O)c1ccc(N)cc1

| ion formed | atom | proton affinity (eV) |
| --- | --- | --- |
| COCCC(=C=O)c1ccc([NH3+])cc1 | N | 9.320 |
| C[OH+]CCC(=C=O)c1ccc(N)cc1 | O | 8.938 |

### COCCC=C=O

| ion formed | atom | proton affinity (eV) |
| --- | --- | --- |
| C[OH+]CCC=C=O | O | 8.503 |

### COc1ccc(C(=C=O)CB(O)O)cc1

| ion formed | atom | proton affinity (eV) |
| --- | --- | --- |
| COc1ccc(C(=C=O)CB(O)[OH2+])cc1 | O | 8.213 |
| C[OH+]c1ccc(C(=C=O)CB(O)O)cc1 | O | 8.196 |
| COc1ccc(C(=C=[OH+])CB(O)O)cc1 | O | 7.652 |

### COc1ccc(C(=C=O)CC2CCC2)cc1

| ion formed | atom | proton affinity (eV) |
| --- | --- | --- |
| C[OH+]c1ccc(C(=C=O)CC2CCC2)cc1 | O | 8.284 |
| COc1ccc(C(=C=[OH+])CC2CCC2)cc1 | O | 7.712 |

### COc1ccc(C(=C=O)CCC#N)cc1

| ion formed | atom | proton affinity (eV) |
| --- | --- | --- |
| COc1ccc(C(=C=O)CCC#[NH+])cc1 | N | 8.387 |
| C[OH+]c1ccc(C(=C=O)CCC#N)cc1 | O | 8.218 |
| COc1ccc(C(=C=[OH+])CCC#N)cc1 | O | 7.746 |

### COc1ccc(C(=C=O)Cc2cccs2)cc1

| ion formed | atom | proton affinity (eV) |
| --- | --- | --- |
| C[OH+]c1ccc(C(=C=O)Cc2cccs2)cc1 | O | 8.272 |

### COc1ccc(CC(=C=O)C(=O)O)cc1

| ion formed | atom | proton affinity (eV) |
| --- | --- | --- |
| COc1ccc(CC(=C=O)C(O)=[OH+])cc1 | O | 9.003 |
| C[OH+]c1ccc(CC(=C=O)C(=O)O)cc1 | O | 8.186 |
| COc1ccc(CC(=C=O)C(=O)[OH2+])cc1 | O | 7.973 |
| COc1ccc(CC(=C=[OH+])C(=O)O)cc1 | O | 6.969 |

### COc1ccc(CC(=C=O)c2ccccc2)cc1

| ion formed | atom | proton affinity (eV) |
| --- | --- | --- |
| C[OH+]c1ccc(CC(=C=O)c2ccccc2)cc1 | O | 8.193 |

### COc1ccc(CC=C=O)cc1

| ion formed | atom | proton affinity (eV) |
| --- | --- | --- |
| C[OH+]c1ccc(CC=C=O)cc1 | O | 8.173 |

### CP(C)CC(=C=O)c1ccc(C(F)(F)F)cc1

| ion formed | atom | proton affinity (eV) |
| --- | --- | --- |
| C[PH+](C)CC(=C=O)c1ccc(C(F)(F)F)cc1 | P | 9.724 |

### CP(C)CC=C=O

| ion formed | atom | proton affinity (eV) |
| --- | --- | --- |
| C[PH+](C)CC=C=O | P | 9.813 |
| CP(C)CC=C=[OH+] | O | 7.276 |